Reaction enthalpies from bond strengths, computed (isolated molecules, 298.15 K, bond dissociation enthalpies in kJ/mol, ±2 kJ/mol):

CCc1ccc(OC)s1 + N → CCN + COc1cccs1: ΔH 48.5 kJ/mol
  broken: C-C in CCc1ccc(OC)s1 449.2, N-H in N 448.6
  formed: C-N in CCN 356.1, C-H in COc1cccs1 493.2